Calculated electron affinities of radicals (isolated molecules, 298.15 K, ±2 kJ/mol):

radical	anion	electron affinity (kJ/mol)
C#CC1CCC[C](S(C)(=O)=O)C1	C#CC1CCC[C-](S(C)(=O)=O)C1	193
C#CC1CCCC(S([CH2])(=O)=O)C1	C#CC1CCCC(S([CH2-])(=O)=O)C1	227
[C]#CC1CCCC(c2ccccc2)C1	[C-]#CC1CCCC(c2ccccc2)C1	294
[C]#CC1CCCC([N+](=O)[O-])C1	[C-]#CC1CCCC([N+](=O)[O-])C1	324
[C]#CC1CCCC(S(C)(=O)=O)C1	[C-]#CC1CCCC(S(C)(=O)=O)C1	329